Calculated proton affinities (gas phase, 298.15 K, machine-learned potential, ±2 kJ/mol)

CC(C)(C)C=NOC(=O)Cc1ccncc1:

ion formed,atom,proton affinity (kJ/mol)
CC(C)(C)C=NOC(=O)Cc1cc[nH+]cc1,N,956.9
CC(C)(C)C=[NH+]OC(=O)Cc1ccncc1,N,889.5
CC(C)(C)C=NOC(=[OH+])Cc1ccncc1,O,869.8
CC(C)(C)C=N[OH+]C(=O)Cc1ccncc1,O,772.7

COC(=O)CCC(C)Br:

ion formed,atom,proton affinity (kJ/mol)
COC(=[OH+])CCC(C)Br,O,854.3
C[OH+]C(=O)CCC(C)Br,O,775.0

C=C(C)CSCN:

ion formed,atom,proton affinity (kJ/mol)
C=C(C)CSC[NH3+],N,925.1
C=C(C)C[SH+]CN,S,857.2

CC(C)c1cccc(NC(=O)CCO)c1:

ion formed,atom,proton affinity (kJ/mol)
CC(C)c1cccc(NC(=[OH+])CCO)c1,O,923.5

CC(=O)OC1CC(Br)C(=O)O1:

ion formed,atom,proton affinity (kJ/mol)
CC(=O)OC1CC(Br)C(=[OH+])O1,O,823.7
CC(=[OH+])OC1CC(Br)C(=O)O1,O,817.0
CC(=O)[OH+]C1CC(Br)C(=O)O1,O,740.2

ON=CCB(O)O:

ion formed,atom,proton affinity (kJ/mol)
O[NH+]=CCB(O)O,N,879.5
OB(O)CC=N[OH2+],O,808.4

O=C(O)Cc1ccc(C(F)(F)F)cc1:

ion formed,atom,proton affinity (kJ/mol)
OC(=[OH+])Cc1ccc(C(F)(F)F)cc1,O,806.1